A relaxed molecule, calculated positions (Å). Atoms in the order of the SMILES, hydrogens last

C1: at (1.05, -0.70, 3.29)
C2: at (0.07, 0.14, 2.51)
O3: at (-0.38, 1.19, 2.95)
N4: at (-0.29, -0.35, 1.29)
C5: at (-1.15, 0.41, 0.41)
C6: at (-0.34, 1.38, -0.41)
C7: at (-0.15, 1.35, -1.73)
C8: at (-0.72, 0.35, -2.68)
O9: at (0.33, -0.44, -3.30)
N10: at (0.87, -1.42, -2.45)
O11: at (1.85, -1.93, -2.89)
O12: at (0.29, -1.64, -1.41)
H13: at (0.57, -1.02, 4.21)
H14: at (1.40, -1.57, 2.74)
H15: at (1.90, -0.08, 3.56)
H16: at (0.23, -1.12, 0.90)
H17: at (-1.84, 0.96, 1.04)
H18: at (-1.71, -0.28, -0.21)
H19: at (0.15, 2.15, 0.16)
H20: at (0.49, 2.09, -2.19)
H21: at (-1.16, 0.83, -3.55)
H22: at (-1.45, -0.32, -2.23)

SMILES: CC(=O)NC/C=C\CO[N+](=O)[O-]